**Geometry of C=CO[C@H](Br)/C=C\[N+](=O)[O-], C5H6BrNO3, computed (gas phase, Å, at the energy minimum)**

Rotational constants (GHz): 1.403, 0.592, 0.505

16
C5H6BrNO3
C -0.38 1.88 2.13
C -0.85 0.65 2.23
O -0.96 -0.29 1.23
C -0.43 0.03 0.00
Br -1.63 1.24 -1.02
C -0.36 -1.23 -0.78
C 0.53 -1.61 -1.70
N 1.64 -0.80 -2.15
O 2.42 -1.35 -2.92
O 1.75 0.35 -1.75
H -0.05 2.33 1.20
H -0.34 2.49 3.02
H -1.21 0.23 3.16
H 0.51 0.57 0.07
H -1.14 -1.94 -0.54
H 0.50 -2.56 -2.20